**Electron affinities of radicals, calculated (isolated molecules, 298.15 K, ±0.6 kcal/mol)**

radical: anion | electron affinity (kcal/mol)
- O=C(O)[C](F)Cc1ccc(F)cc1: O=C(O)[C-](F)Cc1ccc(F)cc1 | 43.7
- [O]C(=O)C(F)Cc1ccc(F)cc1: O=C([O-])C(F)Cc1ccc(F)cc1 | 91.5